Computed reaction energies (gas phase, 298.15 K, ±2 kJ/mol)

| reaction | type | heat of reaction (kJ/mol) |
| --- | --- | --- |
| ethane (CC) + CC(=O)OC=CO -> CC(=O)OC=C(C)O + methane (C) | reverse of the exchange of groups with methane | -35 |
| CC(O)=COC(=O)CCl + hydrogen chloride (Cl) -> CC(=O)OC=C(C)O + chlorine (ClCl) | reverse of the chlorination of a saturated carbon | 95 |